## Geometry, computed (gas phase, Å, at the energy minimum)

### N[C@@H](N[C@@H]1CCCO1)Sc1nscc1F, C8H12FN3OS2

27
C8H12FN3OS2
N 2.37 1.62 0.51
C 1.76 0.33 0.58
N 0.34 0.51 0.36
C -0.50 -0.59 0.75
C -1.98 -0.25 0.53
C -2.66 -0.73 1.81
C -1.54 -0.53 2.82
O -0.37 -0.94 2.14
S 2.41 -0.93 -0.64
C 1.84 -0.13 -2.10
N 2.45 0.93 -2.59
S 1.65 1.46 -3.93
C 0.44 0.28 -3.89
C 0.68 -0.53 -2.82
F -0.08 -1.56 -2.46
H 3.36 1.54 0.74
H 2.31 1.98 -0.43
H 1.99 -0.14 1.54
H 0.07 1.37 0.84
H -0.18 -1.46 0.18
H -2.36 -0.71 -0.37
H -2.08 0.83 0.42
H -3.56 -0.17 2.05
H -2.91 -1.79 1.74
H -1.47 0.52 3.12
H -1.64 -1.14 3.72
H -0.37 0.21 -4.61

Rotational constants (GHz): 0.846, 0.309, 0.271

### N[C@@H](N[C@@H]1O[C@H]2CCCC[C@@H]2C[C@H]1O)c1[nH]nnc1F, C12H20FN5O2

40
C12H20FN5O2
N -2.02 2.02 -2.59
C -1.66 1.45 -1.30
N -0.26 1.62 -0.97
C 0.63 0.67 -1.59
O 0.27 -0.70 -1.39
C 0.34 -1.10 -0.02
C -0.13 -2.53 0.09
C -0.09 -2.99 1.54
C 1.30 -2.81 2.15
C 1.78 -1.37 1.99
C 1.75 -0.94 0.53
C 2.24 0.48 0.31
C 2.07 0.89 -1.15
O 2.93 0.15 -2.00
C -2.49 2.12 -0.24
N -3.63 2.78 -0.50
N -4.21 3.26 0.60
N -3.45 2.91 1.61
C -2.41 2.23 1.12
F -1.46 1.75 1.91
H -1.50 2.88 -2.73
H -1.78 1.39 -3.34
H -1.93 0.39 -1.34
H -0.12 1.65 0.03
H 0.56 0.80 -2.67
H -0.34 -0.47 0.58
H 0.52 -3.16 -0.53
H -1.14 -2.62 -0.32
H -0.81 -2.41 2.12
H -0.41 -4.03 1.61
H 2.00 -3.48 1.64
H 1.29 -3.10 3.20
H 1.14 -0.70 2.58
H 2.80 -1.26 2.39
H 2.40 -1.63 -0.04
H 1.69 1.17 0.96
H 3.30 0.57 0.57
H 2.33 1.94 -1.29
H 2.53 -0.72 -2.10
H -4.03 2.92 -1.41

Rotational constants (GHz): 0.512, 0.232, 0.192

### N[C@@H](N/C=N\c1ccnc2ccccc12)n1nnc(O)n1, C12H12N8O

33
C12H12N8O
N -1.11 2.66 -0.67
C -1.56 1.60 0.15
N -0.43 0.75 0.43
C -0.51 -0.33 1.27
N 0.32 -1.29 1.34
C 1.40 -1.32 0.43
C 2.66 -0.93 0.82
C 3.72 -1.02 -0.11
N 3.60 -1.46 -1.34
C 2.35 -1.85 -1.74
C 2.20 -2.32 -3.07
C 0.98 -2.73 -3.53
C -0.15 -2.70 -2.68
C -0.04 -2.25 -1.39
C 1.22 -1.81 -0.89
N -2.14 2.04 1.43
N -3.33 1.65 1.83
N -3.54 2.23 2.99
C -2.43 2.95 3.22
O -2.25 3.70 4.30
N -1.52 2.86 2.27
H -0.49 3.28 -0.15
H -1.88 3.20 -1.04
H -2.39 1.08 -0.34
H 0.24 0.72 -0.32
H -1.35 -0.31 1.95
H 2.83 -0.57 1.82
H 4.71 -0.71 0.19
H 3.08 -2.35 -3.69
H 0.87 -3.09 -4.54
H -1.11 -3.04 -3.05
H -0.89 -2.24 -0.73
H -3.04 3.61 4.85

Rotational constants (GHz): 0.727, 0.151, 0.139

### N[C@@H](NC[C@@]12CCOC[C@@H]1C[C@@H]1CCCO[C@@H]1C2)c1cccnc1, C19H29N3O2

53
C19H29N3O2
N 0.78 3.87 -1.69
C -0.06 2.69 -1.75
N 0.28 1.89 -0.58
C -0.40 0.60 -0.53
C 0.06 -0.25 0.66
C -0.17 0.49 1.98
C -1.63 0.90 2.15
O -2.53 -0.04 1.56
C -2.02 -1.35 1.61
C -0.80 -1.55 0.70
C 0.00 -2.75 1.19
C 1.22 -3.08 0.32
C 2.33 -3.68 1.19
C 3.64 -3.79 0.43
C 3.99 -2.42 -0.13
O 2.97 -1.96 -1.01
C 1.69 -1.82 -0.41
C 1.55 -0.60 0.49
C -1.52 3.10 -1.78
C -2.45 2.42 -2.56
C -3.79 2.78 -2.50
C -4.15 3.82 -1.65
N -3.28 4.50 -0.90
C -2.00 4.13 -0.97
H 1.75 3.58 -1.69
H 0.62 4.46 -2.50
H 0.13 2.05 -2.62
H 0.06 2.44 0.24
H -0.15 0.07 -1.46
H -1.49 0.70 -0.50
H 0.48 1.37 2.04
H 0.14 -0.17 2.79
H -1.87 1.01 3.21
H -1.84 1.85 1.65
H -2.83 -2.01 1.32
H -1.74 -1.60 2.65
H -1.17 -1.75 -0.32
H 0.34 -2.52 2.21
H -0.65 -3.62 1.28
H 0.95 -3.82 -0.43
H 2.49 -3.04 2.06
H 2.01 -4.65 1.58
H 4.45 -4.14 1.07
H 3.55 -4.49 -0.40
H 4.90 -2.44 -0.72
H 4.13 -1.71 0.69
H 1.04 -1.67 -1.27
H 2.08 0.25 0.06
H 2.00 -0.80 1.47
H -2.13 1.61 -3.21
H -4.54 2.27 -3.09
H -5.18 4.13 -1.58
H -1.30 4.69 -0.36

Rotational constants (GHz): 0.458, 0.134, 0.117

### N[C@@H](NC[C@@]12CCOC[C@@H]1C[C@@H]1CCCO[C@H]1C2)c1cccnc1, C19H29N3O2

53
C19H29N3O2
N 3.37 -1.59 -2.59
C 2.03 -1.92 -2.13
N 1.62 -0.83 -1.26
C 0.44 -1.15 -0.46
C -0.12 0.07 0.29
C -0.59 1.14 -0.70
C -1.85 0.72 -1.44
O -2.89 0.39 -0.55
C -2.52 -0.72 0.26
C -1.32 -0.40 1.15
C -1.73 0.64 2.20
C -0.58 1.08 3.09
C -1.02 2.13 4.12
C 0.14 3.07 4.48
C 1.46 2.33 4.35
O 1.71 1.94 3.00
C 0.55 1.62 2.23
C 1.00 0.61 1.20
C 1.01 -2.10 -3.24
C 0.53 -1.02 -3.96
C -0.36 -1.26 -5.00
C -0.73 -2.57 -5.28
N -0.28 -3.62 -4.59
C 0.57 -3.37 -3.59
H 3.32 -0.76 -3.18
H 3.73 -2.34 -3.16
H 2.11 -2.87 -1.59
H 2.41 -0.62 -0.66
H -0.31 -1.55 -1.14
H 0.65 -1.94 0.28
H -0.79 2.07 -0.18
H 0.22 1.33 -1.41
H -2.22 1.55 -2.05
H -1.65 -0.12 -2.11
H -3.39 -0.95 0.87
H -2.32 -1.59 -0.38
H -1.03 -1.32 1.67
H -2.15 1.52 1.70
H -2.53 0.22 2.81
H -0.18 0.20 3.62
H -1.85 2.71 3.71
H -1.39 1.63 5.01
H 0.04 3.45 5.50
H 0.16 3.93 3.82
H 1.46 1.44 4.99
H 2.30 2.96 4.64
H 0.19 2.53 1.74
H 1.79 1.06 0.59
H 1.44 -0.23 1.75
H 0.83 -0.01 -3.70
H -0.76 -0.44 -5.59
H -1.42 -2.79 -6.09
H 0.92 -4.24 -3.04

Rotational constants (GHz): 0.510, 0.125, 0.110

### N[C@@H](NC[C@@]12CCOC[C@@H]1C[C@H]1CCCO[C@H]1C2)c1cccnc1, C19H29N3O2

53
C19H29N3O2
N -1.05 -3.50 -1.80
C 0.12 -3.00 -1.08
N -0.00 -1.56 -1.08
C 1.23 -0.87 -0.69
C 1.02 0.62 -0.39
C 2.40 1.25 -0.13
C 3.21 1.42 -1.41
O 2.49 2.13 -2.40
C 1.30 1.44 -2.75
C 0.34 1.35 -1.57
C -0.12 2.76 -1.18
C -1.03 2.82 0.04
C -2.43 2.27 -0.16
C -3.29 2.61 1.07
C -2.40 2.78 2.30
O -1.33 1.85 2.28
C -0.39 2.09 1.23
C 0.13 0.71 0.86
C 0.24 -3.53 0.33
C -0.51 -3.01 1.38
C -0.38 -3.58 2.64
C 0.49 -4.65 2.80
N 1.22 -5.16 1.81
C 1.09 -4.60 0.61
H -1.88 -3.32 -1.24
H -0.99 -4.51 -1.90
H 1.00 -3.35 -1.65
H -0.27 -1.29 -2.02
H 2.02 -1.02 -1.43
H 1.58 -1.34 0.23
H 2.28 2.23 0.33
H 2.95 0.63 0.58
H 4.11 2.00 -1.21
H 3.52 0.44 -1.81
H 0.85 2.01 -3.56
H 1.55 0.44 -3.13
H -0.53 0.78 -1.88
H -0.63 3.21 -2.03
H 0.77 3.37 -1.00
H -1.13 3.87 0.30
H -2.87 2.69 -1.07
H -2.39 1.19 -0.30
H -3.84 3.53 0.91
H -4.02 1.82 1.25
H -2.95 2.58 3.22
H -2.01 3.80 2.36
H 0.42 2.71 1.63
H 0.67 0.30 1.72
H -0.74 0.07 0.70
H -1.16 -2.16 1.21
H -0.94 -3.19 3.48
H 0.60 -5.12 3.77
H 1.70 -5.02 -0.18

Rotational constants (GHz): 0.311, 0.167, 0.132